# Conformers, computed (gas phase, atoms numbered as in the SMILES, hydrogens last, ±0.4 kJ/mol)

## NC(=O)C1CCN(F)CC1

| conformer | shape | relative energy (kJ/mol) |
| --- | --- | --- |
| 1 | H11-N1-C2-O3 -8°; N1-C2-C4-C5 55°; C2 on C4 axial; F8 on N7 equatorial | 0.0 |
| 2 | H11-N1-C2-O3 2°; N1-C2-C4-C5 -114°; C2 on C4 equatorial; F8 on N7 axial | 2.7 |
| 3 | H11-N1-C2-O3 178°; N1-C2-C4-C5 -61°; C2 on C4 equatorial; F8 on N7 axial | 4.9 |
| 4 | H11-N1-C2-O3 5°; N1-C2-C4-C5 -62°; C2 on C4 axial; F8 on N7 equatorial | 16.5 |
| 5 | H11-N1-C2-O3 8°; N1-C2-C4-C5 -61°; C2 on C4 axial; F8 on N7 axial | 23.0 |

## NC(=O)N1CCC(CO)CC1

| conformer | shape | relative energy (kJ/mol) |
| --- | --- | --- |
| 1 | H12-N1-C2-O3 14°; N1-C2-N4-C5 -26°; C6-C7-C8-O9 174°; C7-C8-O9-H21 176° | 0.0 |
| 2 | H12-N1-C2-O3 14°; N1-C2-N4-C5 -27°; C6-C7-C8-O9 59°; C7-C8-O9-H21 68° | 0.0 |
| 3 | H12-N1-C2-O3 14°; N1-C2-N4-C5 -172°; C6-C7-C8-O9 176°; C7-C8-O9-H21 -179° | 0.6 |
| 4 | H12-N1-C2-O3 14°; N1-C2-N4-C5 -173°; C6-C7-C8-O9 178°; C7-C8-O9-H21 -69° | 1.7 |
| 5 | H12-N1-C2-O3 -146°; N1-C2-N4-C5 172°; C6-C7-C8-O9 -64°; C7-C8-O9-H21 177° | 2.5 |

## NC(=O)N1CCC(Cl)CC1

| conformer | shape | relative energy (kJ/mol) |
| --- | --- | --- |
| 1 | H11-N1-C2-O3 14°; N1-C2-N4-C5 -28° | 0.0 |
| 2 | H11-N1-C2-O3 -146°; N1-C2-N4-C5 173° | 4.0 |
| 3 | H11-N1-C2-O3 147°; N1-C2-N4-C5 -172° | 4.4 |
| 4 | H11-N1-C2-O3 14°; N1-C2-N4-C5 -9° | 20.3 |
| 5 | H11-N1-C2-O3 -13°; N1-C2-N4-C5 6° | 21.9 |

## NC(=O)N1CCC(F)CC1

| conformer | shape | relative energy (kJ/mol) |
| --- | --- | --- |
| 1 | H11-N1-C2-O3 -147°; N1-C2-N4-C5 171° | 0.0 |
| 2 | H11-N1-C2-O3 -147°; N1-C2-N4-C5 172° | 4.4 |
| 3 | H11-N1-C2-O3 146°; N1-C2-N4-C5 -11° | 19.0 |
| 4 | H11-N1-C2-O3 153°; N1-C2-N4-C5 -168° | 20.8 |
| 5 | H11-N1-C2-O3 13°; N1-C2-N4-C5 -18° | 27.0 |

## NC(=O)N1CCC(N)CC1

| conformer | shape | relative energy (kJ/mol) |
| --- | --- | --- |
| 1 | H11-N1-C2-O3 14°; N1-C2-N4-C5 -27°; C6-C7-N8-H18 55° | 0.0 |
| 2 | H11-N1-C2-O3 -14°; N1-C2-N4-C5 24°; C6-C7-N8-H18 63° | 1.2 |
| 3 | H11-N1-C2-O3 -145°; N1-C2-N4-C5 -169°; C6-C7-N8-H18 57° | 2.2 |
| 4 | H11-N1-C2-O3 14°; N1-C2-N4-C5 -3°; C6-C7-N8-H18 -70° | 14.7 |
| 5 | H11-N1-C2-O3 -16°; N1-C2-N4-C5 9°; C6-C7-N8-H18 174° | 18.8 |

## NC(=O)N1CCC(S)CC1

| conformer | shape | relative energy (kJ/mol) |
| --- | --- | --- |
| 1 | H11-N1-C2-O3 14°; N1-C2-N4-C5 -27°; C6-C7-S8-H18 -65° | 0.0 |
| 2 | H11-N1-C2-O3 146°; N1-C2-N4-C5 -27°; C6-C7-S8-H18 59° | 2.1 |
| 3 | H11-N1-C2-O3 146°; N1-C2-N4-C5 -26°; C6-C7-S8-H18 -179° | 2.1 |
| 4 | H11-N1-C2-O3 -13°; N1-C2-N4-C5 173°; C6-C7-S8-H18 -57° | 3.7 |
| 5 | H11-N1-C2-O3 -146°; N1-C2-N4-C5 27°; C6-C7-S8-H18 -67° | 5.4 |